Computed positions (Å), a relaxed molecule. Atoms in the order of the SMILES, hydrogens last

atom x y z
C1 1.734 0.546 0.857
S2 0.161 -0.087 1.450
O3 0.177 -1.547 1.212
C4 -0.878 0.653 0.133
N5 -0.452 0.164 -1.141
C6 -1.003 -0.822 -1.682
Br7 -2.556 -1.767 -1.071
H8 1.896 0.196 -0.159
H9 1.727 1.634 0.904
H10 2.490 0.148 1.529
H11 -1.903 0.378 0.391
H12 -0.743 1.731 0.195
H13 -0.648 -1.227 -2.620

Bonds of each atom but hydrogen, with their lengths:
C1: S2 1.796, H8 1.087, H9 1.089, H10 1.087
S2: C1 1.796, O3 1.479, C4 1.833
O3: S2 1.479
C4: S2 1.833, N5 1.430, H11 1.092, H12 1.088
N5: C4 1.430, C6 1.252
C6: N5 1.252, Br7 1.918, H13 1.082
Br7: C6 1.918

Double bonds: S2=O3, N5=C6

SMILES: C[S@](=O)C/N=C\Br